Deprotonation enthalpies of C=C(C)CC(C)OC(=O)Cc1ccc(C#N)cc1 (computed, gas phase, 298.15 K, ±0.7 kcal/mol)

ion formed,atom,deprotonation enthalpy (kcal/mol)
C=C(C)CC(C)OC(=O)[CH-]c1ccc(C#N)cc1,C,337.4